Enthalpies of isomers (calculated, gas phase, 298.15 K)

**C8H7NO2S (±0.5 kcal/mol)**

isomer	enthalpy above the lowest of these (kcal/mol)
O=C(O)C(=S)Cc1ccncc1	0.0
N#C[C@@H](O)C(=O)Cc1cccs1	12.7
CC(=S)c1ccc([N+](=O)[O-])cc1	63.1
O=[N+]([O-])c1ccc([C@@H]2CS2)cc1	68.0
O=[N+]([O-])c1ccc(CC=S)cc1	69.3
O=[N+]([O-])CC=C=Cc1cccs1	96.6

**C9H7BrO (±0.5 kcal/mol)**

isomer	enthalpy above the lowest of these (kcal/mol)
Cc1cc2ccc(Br)cc2o1	0.0
Cc1ccc2cc(Br)oc2c1	6.2
O=C=C(CBr)c1ccccc1	16.7
C#Cc1cccc(OCBr)c1	46.0
BrC=C=COc1ccccc1	51.1
C#CCOc1cccc(Br)c1	51.9
BrCC#COc1ccccc1	58.0
Br[C@@H]1C=C1Oc1ccccc1	63.9

**C11H9NO (±0.2 kcal/mol)**

isomer	enthalpy above the lowest of these (kcal/mol)
C#Cc1cccc(/C=C/C(N)=O)c1	0.0
C#Cc1cccc(/C=C\C(N)=O)c1	4.1

**C6H13ClO2 (±0.4 kcal/mol)**

isomer	enthalpy above the lowest of these (kcal/mol)
CC(C)CC(O)(O)CCl	0.0
OCCC[C@@H](Cl)CCO	12.3
OCCCC[C@@H](Cl)CO	12.7
CCCC(Cl)(OC)OC	19.2
COCCC[C@@H](Cl)CO	20.8
COCC[C@@H](CO)CCl	22.8